Distorted molecules: calculated positions (Å), displacements from the relaxed shape (Å), forces (eV/Å, ±0.009) and work on the way back, half of force times distance (eV); atoms in the order of the SMILES, hydrogens last

# N#CCC/C=C/C(F)F

Positions:
N1 0.284 3.539 -0.702
C2 -0.230 2.661 0.058
C3 -0.867 1.812 0.996
C4 -1.216 0.340 0.169
C5 0.031 -0.313 -0.418
C6 0.364 -1.411 -0.179
C7 1.532 -2.037 -0.758
F8 2.457 -2.373 0.378
F9 1.275 -3.244 -1.184
H10 -1.803 2.172 1.395
H11 -0.082 1.534 1.783
H12 -1.935 0.712 -0.732
H13 -1.647 -0.201 0.994
H14 0.554 0.370 -1.133
H15 -0.281 -2.025 0.637
H16 2.042 -1.533 -1.373

Displacements:
N1 -0.022 0.100 -0.036
C2 -0.018 -0.046 -0.006
C3 0.001 0.069 0.048
C4 0.041 -0.122 -0.027
C5 0.100 -0.086 -0.023
C6 0.042 0.043 -0.115
C7 0.009 0.046 -0.088
F8 0.031 0.025 0.078
F9 0.088 0.012 0.091
H10 -0.052 -0.043 0.020
H11 0.106 0.025 0.017
H12 0.028 -0.009 -0.137
H13 0.119 0.004 0.104
H14 0.051 0.037 -0.004
H15 -0.069 0.031 -0.024
H16 0.022 -0.083 0.031

Forces:
N1 -3.474 -6.308 5.108
C2 3.678 7.622 -5.670
C3 1.168 -3.870 -0.257
C4 -0.020 3.511 -0.951
C5 -4.887 14.711 -3.114
C6 1.740 -13.586 5.258
C7 -1.331 -4.894 7.713
F8 -1.161 1.274 -1.641
F9 -0.658 -1.431 -1.437
H10 0.033 0.277 0.136
H11 -1.401 0.467 -0.778
H12 1.366 -1.286 2.367
H13 -0.590 -0.710 -0.388
H14 -0.257 -0.718 0.532
H15 1.865 0.984 -2.113
H16 3.933 3.955 -4.766

Work:
N1 0.369
C2 0.191
C3 0.139
C4 0.202
C5 0.841
C6 0.558
C7 0.458
F8 0.066
F9 0.103
H10 0.005
H11 0.075
H12 0.137
H13 0.057
H14 0.021
H15 0.024
H16 0.195

Sum of the work: 3.441 eV. Energy above the relaxed shape: 3.440 eV

# COC(=O)OCCN

Positions:
C1 1.877 -0.985 -2.669
O2 1.218 -0.124 -1.823
C3 0.480 -0.731 -0.893
O4 0.316 -1.906 -0.694
O5 -0.064 0.167 -0.161
C6 -0.920 -0.289 0.966
C7 -1.485 0.991 1.578
N8 -0.319 1.675 2.292
H9 2.572 -1.653 -2.159
H10 2.463 -0.377 -3.368
H11 1.198 -1.644 -3.158
H12 -0.369 -0.916 1.576
H13 -1.788 -0.870 0.486
H14 -2.094 1.472 0.955
H15 -2.182 0.551 2.449
H16 -0.772 2.443 2.771
H17 0.199 2.064 1.596

Displacements:
C1 -0.001 0.042 -0.018
O2 0.019 -0.011 -0.039
C3 0.030 -0.022 -0.035
O4 -0.006 -0.010 0.019
O5 0.067 -0.069 -0.037
C6 0.042 -0.023 0.027
C7 0.024 0.051 -0.078
N8 0.101 -0.004 0.011
H9 0.013 0.001 -0.079
H10 0.039 0.031 -0.017
H11 0.035 0.013 0.014
H12 -0.015 -0.040 -0.028
H13 -0.032 0.006 -0.026
H14 0.007 -0.058 0.007
H15 0.000 -0.032 0.014
H16 0.006 -0.033 -0.017
H17 -0.001 0.025 0.029

Forces:
C1 1.762 -0.904 -1.017
O2 -0.608 0.612 0.935
C3 0.110 -1.110 0.158
O4 0.583 -0.720 -0.865
O5 -1.359 2.208 2.017
C6 -2.613 1.204 -3.566
C7 2.754 -4.631 5.815
N8 -3.910 -1.360 1.125
H9 0.045 0.212 0.341
H10 -0.444 -0.189 0.125
H11 -0.594 -0.258 -0.696
H12 1.065 -0.901 1.382
H13 1.330 0.613 0.724
H14 -1.941 2.461 -2.682
H15 1.351 1.097 -1.723
H16 0.379 0.224 0.280
H17 2.093 1.442 -2.354

Work:
C1 0.011
O2 0.027
C3 -0.011
O4 0.006
O5 0.159
C6 0.117
C7 0.312
N8 0.189
H9 0.013
H10 0.013
H11 0.017
H12 0.009
H13 0.029
H14 0.088
H15 0.030
H16 0.005
H17 0.017

Sum of the work: 1.030 eV. Energy above the relaxed shape: 1.027 eV

# COc1ccc([C@@H](Br)CCP(C)C)cc1

Positions:
C1 3.857 3.480 -1.088
O2 3.631 2.563 -0.025
C3 2.376 2.156 0.168
C4 2.200 1.224 1.188
C5 0.894 0.736 1.499
C6 -0.236 1.179 0.719
C7 -1.579 0.610 0.996
Br8 -2.795 1.994 1.592
C9 -2.185 -0.127 -0.152
C10 -1.312 -1.284 -0.647
P11 -1.107 -2.597 0.598
C12 -2.735 -3.388 0.488
C13 -0.118 -3.788 -0.425
C14 -0.012 2.115 -0.277
C15 1.262 2.603 -0.547
H16 3.526 3.079 -2.068
H17 4.917 3.669 -1.138
H18 3.287 4.429 -0.934
H19 3.027 0.920 1.735
H20 0.765 0.029 2.273
H21 -1.520 -0.060 1.903
H22 -3.205 -0.474 0.080
H23 -2.320 0.614 -0.973
H24 -0.328 -0.926 -0.900
H25 -1.768 -1.689 -1.544
H26 -2.681 -4.342 1.116
H27 -3.482 -2.731 0.951
H28 -3.044 -3.622 -0.462
H29 -0.044 -4.770 0.099
H30 0.867 -3.369 -0.607
H31 -0.602 -3.905 -1.388
H32 -0.865 2.477 -0.832
H33 1.403 3.331 -1.320

Displacements:
C1 0.006 0.007 0.002
O2 0.000 0.009 0.013
C3 0.025 0.007 0.002
C4 0.039 0.003 -0.001
C5 0.005 -0.013 0.030
C6 -0.019 -0.006 -0.019
C7 -0.010 0.002 -0.022
Br8 0.023 -0.026 -0.003
C9 0.005 -0.012 0.018
C10 0.012 -0.005 0.008
P11 -0.033 0.009 -0.009
C12 -0.006 0.011 -0.040
C13 0.015 -0.002 0.012
C14 0.002 0.000 -0.001
C15 0.006 0.002 0.022
H16 -0.008 0.021 -0.020
H17 -0.004 0.015 -0.028
H18 -0.040 0.017 -0.023
H19 0.007 0.035 -0.017
H20 0.014 0.007 0.013
H21 -0.009 -0.009 0.023
H22 -0.022 -0.005 -0.034
H23 0.012 0.015 0.010
H24 0.006 -0.019 0.033
H25 0.003 0.029 0.007
H26 0.036 -0.021 0.007
H27 -0.003 0.011 -0.016
H28 -0.028 0.008 0.038
H29 0.005 -0.029 0.017
H30 -0.005 0.035 -0.001
H31 0.018 0.043 0.012
H32 -0.004 -0.009 0.009
H33 0.028 0.004 0.038

Forces:
C1 -1.018 0.400 -0.432
O2 1.000 0.617 -0.646
C3 -1.220 -0.465 0.322
C4 -3.013 -0.108 -0.281
C5 0.455 1.750 -2.261
C6 1.793 -0.482 1.154
C7 0.267 -1.014 1.857
Br8 -0.429 0.467 0.090
C9 -0.666 0.335 -1.310
C10 -0.499 0.246 0.086
P11 0.677 -0.402 0.193
C12 0.292 -0.654 3.325
C13 -0.343 -0.198 0.554
C14 0.043 -0.144 0.122
C15 0.262 -0.015 -0.042
H16 0.163 -0.043 0.532
H17 0.205 0.057 0.188
H18 0.565 -0.619 0.063
H19 1.368 -0.577 0.926
H20 -0.146 -0.631 0.694
H21 0.057 0.670 -1.035
H22 0.410 0.074 0.124
H23 0.085 -0.508 0.325
H24 0.405 0.217 -0.154
H25 -0.027 -0.167 -0.265
H26 -0.219 1.218 -0.816
H27 0.120 -0.216 -0.009
H28 -0.614 -0.592 -2.395
H29 0.041 0.764 -0.453
H30 0.200 -0.090 0.156
H31 -0.113 -0.253 -0.197
H32 0.024 0.146 -0.161
H33 -0.123 0.215 -0.254

Work:
C1 0.002
O2 0.001
C3 0.017
C4 0.059
C5 0.044
C6 0.027
C7 0.023
Br8 0.011
C9 0.015
C10 0.003
P11 0.014
C12 0.071
C13 -0.001
C14 0.000
C15 0.000
H16 0.006
H17 0.003
H18 0.017
H19 0.013
H20 -0.001
H21 0.015
H22 0.007
H23 0.002
H24 0.003
H25 0.003
H26 0.020
H27 0.001
H28 0.039
H29 0.015
H30 0.002
H31 0.008
H32 0.001
H33 0.006

Sum of the work: 0.447 eV. Energy above the relaxed shape: 0.446 eV

# ClC/C=C\c1cccc(C2CC2)c1

Positions:
Cl1 -0.056 -3.310 1.338
C2 0.970 -2.823 -0.065
C3 2.179 -2.230 0.430
C4 2.450 -0.862 0.309
C5 1.545 0.247 -0.135
C6 2.128 1.196 -1.024
C7 1.218 2.175 -1.394
C8 -0.106 2.197 -1.130
C9 -0.683 1.218 -0.304
C10 -2.085 1.226 0.014
C11 -2.602 0.800 1.434
C12 -2.793 -0.125 0.258
C13 0.155 0.171 0.201
H14 0.404 -2.142 -0.695
H15 1.166 -3.798 -0.460
H16 2.892 -2.842 0.821
H17 3.441 -0.592 0.743
H18 3.175 1.169 -1.246
H19 1.684 3.014 -2.060
H20 -0.687 2.990 -1.506
H21 -2.620 1.963 -0.569
H22 -3.319 1.431 1.851
H23 -1.786 0.470 2.199
H24 -3.862 -0.167 -0.081
H25 -2.301 -1.000 0.236
H26 -0.170 -0.609 0.877

Displacements:
Cl1 0.089 -0.067 -0.022
C2 0.024 0.020 -0.043
C3 -0.013 -0.051 -0.011
C4 -0.007 0.006 -0.033
C5 -0.011 0.062 0.018
C6 0.052 -0.020 -0.081
C7 -0.020 -0.034 0.034
C8 0.013 0.002 -0.013
C9 -0.029 0.025 0.005
C10 0.012 0.017 -0.019
C11 -0.042 -0.009 0.022
C12 0.059 -0.046 0.014
C13 -0.044 -0.026 0.032
H14 0.034 0.074 0.000
H15 0.005 -0.003 0.039
H16 -0.059 -0.014 -0.038
H17 -0.006 -0.055 0.105
H18 0.045 -0.058 -0.063
H19 0.045 0.015 -0.012
H20 0.080 0.013 -0.011
H21 0.033 -0.046 -0.134
H22 0.055 0.064 0.003
H23 0.010 -0.021 0.092
H24 0.005 -0.039 0.038
H25 -0.011 -0.002 0.076
H26 0.019 -0.039 0.049

Forces:
Cl1 -0.569 0.156 0.368
C2 -0.895 -0.670 0.185
C3 -0.363 5.142 -1.292
C4 0.273 -1.995 1.442
C5 0.547 -1.945 -0.384
C6 -2.550 -0.609 2.137
C7 3.701 2.355 -3.018
C8 -0.922 -1.179 1.374
C9 1.722 -1.337 0.399
C10 -1.247 -1.300 0.835
C11 3.580 -1.028 -0.236
C12 -3.723 4.119 0.209
C13 1.471 2.134 -1.197
H14 -0.074 -0.388 -0.081
H15 0.014 -0.201 -0.924
H16 1.902 -1.520 1.075
H17 -0.773 0.102 -0.657
H18 0.185 0.156 -0.195
H19 -1.185 -1.395 1.176
H20 -0.728 0.758 -0.331
H21 -0.456 0.017 0.415
H22 -1.429 0.441 0.414
H23 -1.449 0.821 -1.608
H24 1.261 -0.094 0.079
H25 1.846 -2.712 -0.117
H26 -0.137 0.173 -0.067

Work:
Cl1 0.035
C2 0.021
C3 0.122
C4 0.031
C5 0.067
C6 0.147
C7 0.128
C8 0.016
C9 0.041
C10 0.026
C11 0.073
C12 0.203
C13 0.079
H14 0.016
H15 0.018
H16 0.066
H17 0.035
H18 -0.006
H19 0.044
H20 0.022
H21 0.036
H22 0.025
H23 0.090
H24 -0.006
H25 0.012
H26 0.006

Sum of the work: 1.346 eV. Energy above the relaxed shape: 1.362 eV